# Geometry, calculated (gas phase, Å, at the energy minimum)

## C[S@](=O)[C@H](N)C(=O)NCC=O, C5H10N2O3S

21
C[S@](=O)[C@H](N)C(=O)NCC=O C5H10N2O3S
N -0.31 -0.17 -2.32
S -1.52 1.31 -0.43
C 0.44 -1.49 2.28
C 0.20 -0.80 -0.01
H -0.22 -1.18 -2.30
H 0.36 -1.05 3.26
H -0.33 -2.26 2.18
H -0.01 0.48 1.54
O 2.07 -3.16 2.81
H -2.19 3.29 -1.48
H -1.55 2.11 -2.66
O 0.33 -1.95 -0.41
O -1.09 1.97 0.85
N 0.28 -0.46 1.28
C 1.79 -2.18 2.17
C -1.40 2.57 -1.69
H 2.51 -1.70 1.49
C -0.06 0.34 -1.00
H 0.34 0.20 -3.00
H -0.43 3.06 -1.61
H 0.77 1.05 -0.94

Rotational constants (GHz): 2.136, 0.493, 0.419

## C[S@](=O)[C@@H](N)C(=O)NCc1ccco1, C8H12N2O3S

26
C[S@](=O)[C@@H](N)C(=O)NCc1ccco1 C8H12N2O3S
C 0.26 2.10 -0.47
H 3.95 -0.81 -1.04
H -0.00 2.79 -1.26
C 2.35 -0.12 -2.33
H -1.26 -0.56 3.04
C 1.37 1.21 -0.90
O -0.16 0.89 1.98
C -0.97 0.72 1.09
H 2.69 0.84 0.78
H -3.08 0.28 1.15
O 1.31 0.74 -2.18
H -2.86 -0.95 3.05
C 3.07 -0.21 -1.19
N -0.94 1.35 -0.10
C 2.43 0.66 -0.25
C -0.49 -2.04 0.01
N -2.01 -0.97 2.51
O -2.33 -0.72 -1.37
H -0.39 -2.87 -0.69
H 2.44 -0.57 -3.30
H 0.18 -1.23 -0.27
H 0.57 2.67 0.40
H -1.49 0.92 -0.85
C -2.14 -0.25 1.27
S -2.19 -1.49 -0.10
H -0.31 -2.38 1.03

Rotational constants (GHz): 0.995, 0.452, 0.402

## C[S@](=O)[C@H](N)C(=O)NCc1cccs1, C8H12N2O2S2

26
C[S@](=O)[C@H](N)C(=O)NCc1cccs1 C8H12N2O2S2
C -0.70 2.20 1.13
C 0.14 2.52 2.23
H 0.91 -3.11 -1.44
C 1.45 2.63 1.87
H -1.77 2.03 1.19
N 0.39 -2.34 -1.87
H -0.22 2.66 3.24
S -0.38 -2.68 0.67
O 0.49 -3.86 0.45
C -1.21 -0.65 -0.96
H 1.52 -1.25 0.39
H -0.04 2.16 -2.20
S 1.67 2.36 0.20
H 0.47 -0.18 -1.95
H -1.60 1.88 -1.43
C -0.54 1.65 -1.38
C 0.73 -1.34 1.14
H -1.65 -2.70 -1.31
O -2.21 -0.33 -0.34
N -0.39 0.22 -1.59
H 1.16 -1.65 2.09
C -0.78 -2.10 -1.05
H 2.29 2.88 2.50
C -0.01 2.08 -0.05
H 0.11 -2.66 -2.78
H 0.18 -0.41 1.26

Rotational constants (GHz): 0.945, 0.357, 0.324

## C[S@](=O)CNC(=O)[C@@H](N)C(=O)O, C5H10N2O4S

22
C[S@](=O)CNC(=O)[C@@H](N)C(=O)O C5H10N2O4S
O -0.79 0.15 1.52
C 2.40 -1.01 1.34
H 0.03 -0.67 -1.40
O -2.96 2.34 -1.18
N -0.56 1.30 -1.91
H 2.04 -0.08 0.93
N -0.14 -0.86 -0.42
H -0.22 2.21 -0.02
C -0.85 1.45 -0.50
H -1.36 1.64 -2.43
C -0.59 0.17 0.30
C 0.22 -2.11 0.17
C -2.29 1.92 -0.27
O -2.73 1.88 0.98
H 0.24 1.85 -2.18
H 3.49 -0.98 1.43
H -0.17 -2.17 1.18
H -2.08 1.37 1.51
H -0.16 -2.93 -0.43
O 2.50 -1.90 -1.14
S 2.03 -2.34 0.20
H 1.94 -1.22 2.31

Rotational constants (GHz): 1.868, 0.405, 0.366

## C[S@](=O)CNC(=O)[C@H](N)Cc1ccccc1, C11H16N2O2S

32
C[S@](=O)CNC(=O)[C@H](N)Cc1ccccc1 C11H16N2O2S
C 3.16 2.39 -2.07
H -2.92 -0.92 0.69
N -0.71 -2.40 1.03
H 3.96 2.25 -2.78
H -1.29 -4.25 1.77
C 1.08 2.76 -0.26
C 2.10 3.70 -0.35
C 1.09 1.62 -1.07
N 0.81 -0.26 1.31
H -4.59 -1.18 1.25
O -1.11 -2.02 -1.17
C -1.68 -3.43 1.16
H -0.88 0.99 -0.50
H 2.15 0.58 -2.62
C 3.14 3.52 -1.25
H 0.27 2.91 0.43
H 1.68 0.26 1.35
C 0.03 0.57 -0.95
S -3.17 -2.85 2.06
H 3.93 4.26 -1.32
H 2.08 4.58 0.28
H -0.23 -2.04 1.84
C -3.71 -1.65 0.84
C 0.50 -0.60 -0.08
H -1.98 -3.79 0.18
H -0.25 0.18 -1.93
C -0.53 -1.73 -0.14
H 1.41 -1.01 -0.52
H -3.94 -2.16 -0.09
C 2.14 1.45 -1.98
O -2.65 -2.07 3.21
H 0.10 0.35 1.69

Rotational constants (GHz): 1.284, 0.187, 0.179